# Calculated heats of reaction (gas phase, 298.15 K, machine-learned potential, ±3 kJ/mol)

reaction: type | ΔH (kJ/mol)
C1=NC1c1ccncc1 + [H][H] (hydrogen) ⇌ c1cc(C2CN2)ccn1: hydrogenation of the C=N bond | -144
C1=NC1c1ccncc1 + ClCl (chlorine) ⇌ Clc1cc(C2C=N2)ccn1 + Cl (hydrogen chloride): chlorination of the aromatic ring | -129
COC1SC1N(C)C + ClCl (chlorine) ⇌ CN(C)C1SC1OCCl + Cl (hydrogen chloride): chlorination of a saturated carbon | -122
COC1SC1N(C)C + ClCl (chlorine) ⇌ COC1SC1N(C)CCl + Cl (hydrogen chloride): chlorination of a saturated carbon | -130